## Tautomers, computed (isolated molecules, 298.15 K, ±0.4 kcal/mol)

tautomer A	tautomer B	ΔH (A to B) (kcal/mol)	ΔG (A to B) (kcal/mol)	B at equilibrium (%)
C1CNc2[nH]nnc2C1	C1CN=C2NNN=C2C1	16.6	16.7	<1
C1CNc2[nH]nnc2C1	C1CNc2n[nH]nc2C1	-6.2	-6.2	>99
C1CNc2[nH]nnc2C1	C1CNc2nn[nH]c2C1	-1.2	-1.1	86